# Conformers (computed, gas phase, atoms numbered as in the SMILES, hydrogens last, ±0.004 eV)

## CC(=O)[C@]1(O[C@@H](C)CN)NCNC[C@@H]1[Si](C)(C)CS

conformer	shape	energy above the lowest (eV)
1	C1-C2-C4-O5 154°; C2-C4-O5-C6 -63°; C4-O5-C6-C7 123°; O5-C6-C8-N9 68°; C6-C8-N9-H29 74°; C2 on C4 axial; O5 on C4 equatorial; Si15 on C14 equatorial; hydrogen bond N10-H···N9 2.08 Å	0.000
2	C1-C2-C4-O5 92°; C2-C4-O5-C6 -60°; C4-O5-C6-C7 107°; O5-C6-C8-N9 179°; C6-C8-N9-H29 -55°; C2 on C4 axial; O5 on C4 equatorial; Si15 on C14 equatorial	0.028
3	C1-C2-C4-O5 66°; C2-C4-O5-C6 -118°; C4-O5-C6-C7 149°; O5-C6-C8-N9 177°; C6-C8-N9-H29 -167°; C2 on C4 axial; O5 on C4 equatorial; Si15 on C14 equatorial	0.051
4	C1-C2-C4-O5 65°; C2-C4-O5-C6 156°; C4-O5-C6-C7 67°; O5-C6-C8-N9 174°; C6-C8-N9-H29 86°; C2 on C4 axial; O5 on C4 equatorial; Si15 on C14 equatorial	0.078
5	C1-C2-C4-O5 147°; C2-C4-O5-C6 -38°; C4-O5-C6-C7 -172°; O5-C6-C8-N9 -58°; C6-C8-N9-H29 -55°; hydrogen bond N10-H···N9 2.07 Å	0.155

## CC(=O)[C@]1(OC(F)(F)F)CCN(C(=O)O)[C@@H]1NO

conformer	shape	energy above the lowest (eV)
1	C1-C2-C4-O5 -31°; C2-C4-O5-C6 -79°; C4-O5-C6-F7 -84°; C11-N12-C13-O14 -177°; N12-C13-O15-H26 -179°; hydrogen bond O18-H···O3 2.27 Å	0.000
2	C1-C2-C4-O5 -30°; C2-C4-O5-C6 -80°; C4-O5-C6-F7 -84°; C11-N12-C13-O14 0°; N12-C13-O15-H26 -179°; hydrogen bond O18-H···O3 2.23 Å	0.052
3	C1-C2-C4-O5 -35°; C2-C4-O5-C6 180°; C4-O5-C6-F7 62°; C11-N12-C13-O14 -174°; N12-C13-O15-H26 -180°; hydrogen bond O18-H···O3 2.18 Å	0.122
4	C1-C2-C4-O5 -41°; C2-C4-O5-C6 -76°; C4-O5-C6-F7 38°; C11-N12-C13-O14 -179°; N12-C13-O15-H26 -178°; hydrogen bond O18-H···O14 1.86 Å	0.168
5	C1-C2-C4-O5 123°; C2-C4-O5-C6 -75°; C4-O5-C6-F7 159°; C11-N12-C13-O14 -11°; N12-C13-O15-H26 180°	0.275

## CC(=O)[C@]1(OC(F)(F)F)CCNCC[C@H](COc2cn[nH]c2)C1

conformer	shape	energy above the lowest (eV)
1	C1-C2-C4-O5 -48°; C2-C4-O5-C6 -71°; C4-O5-C6-F7 39°; C14-C15-C16-O17 176°; C15-C16-O17-C18 -72°	0.000
2	C1-C2-C4-O5 -48°; C2-C4-O5-C6 -70°; C4-O5-C6-F7 160°; C14-C15-C16-O17 60°; C15-C16-O17-C18 -179°	0.000
3	C1-C2-C4-O5 -48°; C2-C4-O5-C6 -70°; C4-O5-C6-F7 41°; C14-C15-C16-O17 178°; C15-C16-O17-C18 -73°	0.001
4	C1-C2-C4-O5 -144°; C2-C4-O5-C6 69°; C4-O5-C6-F7 -153°; C14-C15-C16-O17 -64°; C15-C16-O17-C18 -175°	0.070
5	C1-C2-C4-O5 -34°; C2-C4-O5-C6 -76°; C4-O5-C6-F7 157°; C14-C15-C16-O17 176°; C15-C16-O17-C18 -75°	0.072

## CC(=O)[C@]1(OC(F)(F)F)CCNCC[C@@H](COc2cn[nH]c2)C1

conformer	shape	energy above the lowest (eV)
1	C1-C2-C4-O5 -40°; C2-C4-O5-C6 -66°; C4-O5-C6-F7 -83°; C14-C15-C16-O17 -172°; C15-C16-O17-C18 -179°	0.000
2	C1-C2-C4-O5 44°; C2-C4-O5-C6 70°; C4-O5-C6-F7 -40°; C14-C15-C16-O17 -58°; C15-C16-O17-C18 179°	0.135
3	C1-C2-C4-O5 -38°; C2-C4-O5-C6 -72°; C4-O5-C6-F7 -82°; C14-C15-C16-O17 64°; C15-C16-O17-C18 -179°	0.166
4	C1-C2-C4-O5 -21°; C2-C4-O5-C6 -163°; C4-O5-C6-F7 76°; C14-C15-C16-O17 65°; C15-C16-O17-C18 -180°	0.210
5	C1-C2-C4-O5 -37°; C2-C4-O5-C6 -73°; C4-O5-C6-F7 -80°; C14-C15-C16-O17 -67°; C15-C16-O17-C18 178°	0.213

## CC(=O)[C@]1(OC2CC2)CCCC[C@@H]1NC(=O)c1ncno1

conformer	shape	energy above the lowest (eV)
1	C1-C2-C4-O5 43°; C2-C4-O5-C6 -148°; C4-O5-C6-C7 -83°; C12-C13-N14-C15 126°; C13-N14-C15-O16 -3°; C2 on C4 axial; O5 on C4 equatorial; N14 on C13 equatorial	0.000
2	C1-C2-C4-O5 38°; C2-C4-O5-C6 172°; C4-O5-C6-C7 -103°; C12-C13-N14-C15 93°; C13-N14-C15-O16 7°; C2 on C4 axial; O5 on C4 equatorial; N14 on C13 equatorial	0.040
3	C1-C2-C4-O5 54°; C2-C4-O5-C6 58°; C4-O5-C6-C7 176°; C12-C13-N14-C15 103°; C13-N14-C15-O16 3°; C2 on C4 axial; O5 on C4 equatorial; N14 on C13 equatorial; hydrogen bond N14-H···O3 2.15 Å	0.086
4	C1-C2-C4-O5 -31°; C2-C4-O5-C6 -68°; C4-O5-C6-C7 -113°; C12-C13-N14-C15 143°; C13-N14-C15-O16 -4°; C2 on C4 equatorial; O5 on C4 axial; N14 on C13 axial	0.118
5	C1-C2-C4-O5 -15°; C2-C4-O5-C6 -80°; C4-O5-C6-C7 -101°; C12-C13-N14-C15 129°; C13-N14-C15-O16 -3°; C2 on C4 axial; O5 on C4 equatorial; N14 on C13 equatorial	0.141

## CC(=O)[C@]1(O[C@H]2CCOO2)CC[C@@H](F)CN1

conformer	shape	energy above the lowest (eV)
1	C1-C2-C4-O5 47°; C2-C4-O5-C6 69°; C4-O5-C6-C7 176°; hydrogen bond N16-H···O3 2.07 Å	0.000
2	C1-C2-C4-O5 41°; C2-C4-O5-C6 74°; C4-O5-C6-C7 -178°; hydrogen bond N16-H···O3 2.08 Å	0.046
3	C1-C2-C4-O5 -68°; C2-C4-O5-C6 -73°; C4-O5-C6-C7 161°; C2 on C4 axial; O5 on C4 equatorial; F14 on C13 axial	0.187
4	C1-C2-C4-O5 -63°; C2-C4-O5-C6 154°; C4-O5-C6-C7 -75°; C2 on C4 axial; O5 on C4 equatorial; F14 on C13 axial; hydrogen bond N16-H···O9 2.01 Å	0.315